Calculated geometry and vibrations of O=[N+]([O-])c1cc(Br)ccc1Cc1cc2c(c3c[nH]cc13)CCC2, C18H15BrN2O2 (isolated molecules, Å, at the energy minimum)

Vibrational wavenumbers, cm⁻¹: 19, 20, 31, 58, 91, 112, 115, 142, 147, 162, 194, 197, 241, 253, 268, 292, 317, 345, 367, 396, 422, 455, 484, 491, 554, 568, 578, 595, 613, 621, 641, 646, 653, 672, 711, 715, 746, 756, 770, 791, 814, 839, 857, 882, 891, 901, 907, 909, 923, 941, 956, 992, 1021, 1059, 1064, 1084, 1096, 1118, 1123, 1155, 1163, 1176, 1194, 1208, 1218, 1237, 1246, 1251, 1280, 1298, 1302, 1320, 1338, 1346, 1356, 1386, 1389, 1401, 1426, 1455, 1464, 1480, 1490, 1492, 1502, 1512, 1513, 1577, 1583, 1608, 1609, 1649, 1674, 3019, 3022, 3049, 3054, 3076, 3082, 3093, 3113, 3161, 3193, 3213, 3231, 3266, 3277, 3677
Zero-point energy: 185.1 kcal/mol
Entropy at 298.15 K (vibrations below 60 cm^-1 counted as 60): 597.1 J/(mol K)
Rotational constants (GHz): 0.341, 0.103, 0.094

38
C18H15BrN2O2
O -4.432 -2.241 2.506
N -3.307 -1.789 2.669
O -3.015 -0.911 3.467
C -2.227 -2.361 1.857
C -2.336 -3.721 1.590
C -1.332 -4.325 0.857
Br -1.428 -6.173 0.498
C -0.260 -3.582 0.379
C -0.203 -2.220 0.642
C -1.177 -1.564 1.398
C -1.073 -0.073 1.657
C -0.198 0.642 0.669
C 1.021 1.160 1.016
C 1.843 1.820 0.056
C 1.458 1.970 -1.248
C 0.200 1.459 -1.656
C -0.486 1.443 -2.861
N -1.667 0.794 -2.637
C -1.782 0.386 -1.342
C -0.627 0.789 -0.685
C 2.480 2.737 -2.039
C 3.723 2.670 -1.132
C 3.177 2.480 0.295
H -3.186 -4.273 1.958
H 0.514 -4.059 -0.203
H 0.617 -1.639 0.244
H -2.073 0.365 1.642
H -0.697 0.081 2.668
H 1.368 1.063 2.039
H -0.237 1.832 -3.831
H -2.367 0.639 -3.339
H -2.651 -0.147 -1.000
H 2.145 3.769 -2.185
H 2.659 2.315 -3.029
H 4.310 1.793 -1.405
H 4.365 3.543 -1.228
H 3.842 1.886 0.921
H 3.036 3.443 0.796